## Isomers, computed (gas phase, 298.15 K)

### C11H13FO3S (±1.1 kJ/mol)

isomer                                 enthalpy above the lowest of these (kJ/mol)
CC(=O)O[C@@H](C[S@@](C)=O)c1ccc(F)cc1  0
CC(=O)O[C@@H](C[S@](C)=O)c1ccc(F)cc1   1

### C9H16O (±0.8 kJ/mol)

isomer                         enthalpy above the lowest of these (kJ/mol)
O[C@@H]1CCCC[C@H]2CC[C@H]21    0
O[C@@H]1CCCC[C@H]2CC[C@@H]21   4
O[C@@H]1CCCC[C@@H]2CC[C@@H]21  6
O[C@@H]1CCCC[C@@H]2CC[C@H]21   3

### C11H16 (±2 kJ/mol)

isomer                           enthalpy above the lowest of these (kJ/mol)
C(=C\[C@@H]1C[C@H]1C1CC1)/C1CC1  87
C#C[C@H]1CC[C@H](C2CC2)CC1       0
C#CC/C=C/[C@@H]1C[C@@H]1C(C)C    72
C=CC/C=C\[C@@H]1C[C@H]1C1CC1     65

### C12H10BrF3S (±1.1 kJ/mol)

isomer                                 enthalpy above the lowest of these (kJ/mol)
C=C[C@@H](Br)S/C=C\c1ccc(C(F)(F)F)cc1  3
C=C[C@@H](Br)S/C=C/c1ccc(C(F)(F)F)cc1  0

### C15H20BrN3O5 (±1.4 kJ/mol)

isomer                                                          enthalpy above the lowest of these (kJ/mol)
CCO[C@@H]1CO[C@@H]([C@](O)(CO)[C@@]2(C#N)CCNc3ncoc32)[C@@H]1Br  0
CCO[C@@H]1CO[C@@H]([C@@](O)(CO)[C@@]2(C#N)CCNc3ncoc32)[C@H]1Br  12
CCO[C@@H]1CO[C@@H]([C@](O)(CO)[C@]2(C#N)CCNc3ncoc32)[C@H]1Br    16
CCO[C@@H]1CO[C@@H]([C@@](O)(CO)[C@]2(C#N)CCNc3ncoc32)[C@@H]1Br  6

### C11H16N2O (±1 kJ/mol)

isomer                   enthalpy above the lowest of these (kJ/mol)
C/N=C(\COc1ccccc1)N(C)C  0
C/N=C(/COc1ccccc1)N(C)C  5

### C4H7BO4 (±1.7 kJ/mol)

isomer                 enthalpy above the lowest of these (kJ/mol)
O=C1OCC[C@@H]1B(O)O    0
O=C1C[C@@H](B(O)O)CO1  27

### C14H13NOS (±3 kJ/mol)

isomer                              enthalpy above the lowest of these (kJ/mol)
O=C(Cc1ccncc1)SCc1ccccc1            0
C=C[C@@H](O/C=C\c1ccncc1)c1cccs1    184
O=C(CCc1ccccc1)/N=C/c1cccs1         34
Nc1ccc(/C=C/[C@@H](C=O)c2cccs2)cc1  87